A distorted molecule: calculated positions (Å), displacements from the relaxed shape (Å), forces (kcal/mol/Å, ±0.2) and work on the way back, half of force times distance (kcal/mol); atoms in the order of the SMILES, hydrogens last

# CC(C)(C)NC(=S)Nc1ccco1

27
positions, displacements, forces, work
C 1.384 -0.672 -1.595 -0.082 0.007 0.069 92.5 -25.7 -19.8 4.6
C 0.463 -1.490 -0.794 -0.014 -0.022 0.020 -19.2 30.4 11.9 0.1
C 1.251 -2.585 -0.114 0.035 -0.006 -0.038 -23.2 32.5 74.2 1.9
C -0.657 -1.971 -1.718 -0.035 0.062 -0.012 47.6 -95.6 69.6 4.2
N -0.051 -0.491 0.194 0.022 -0.006 0.056 38.8 19.9 -36.4 0.7
C -0.949 -0.703 1.143 0.028 -0.044 0.033 19.0 71.8 -8.5 1.5
S -1.721 -2.035 1.556 0.040 0.032 0.032 -24.5 -53.4 12.6 1.1
N -1.225 0.466 1.850 0.021 -0.018 0.003 -39.5 24.6 24.3 0.6
C -0.933 1.806 1.461 -0.051 0.041 -0.003 73.6 -41.2 34.0 2.8
C 0.242 2.516 1.639 -0.014 0.032 -0.006 47.2 -34.6 46.1 1.0
C 0.064 3.747 0.997 0.010 0.016 0.026 -37.9 29.8 -35.0 0.4
C -1.241 3.696 0.410 -0.049 0.025 -0.032 175.9 -72.2 105.3 6.9
O -1.705 2.515 0.710 0.075 0.035 -0.008 -113.9 -19.6 -37.8 4.5
H 0.957 0.058 -2.189 -0.007 -0.076 0.003 -29.7 39.7 -20.6 1.4
H 1.866 -1.347 -2.351 -0.055 -0.011 0.053 -4.8 10.2 14.1 -0.4
H 2.263 -0.210 -1.035 0.001 0.051 0.010 -28.0 -13.8 -8.0 0.4
H 2.063 -2.075 0.561 0.052 0.086 0.020 -31.0 -29.2 -31.4 2.4
H 1.611 -3.254 -0.820 -0.053 0.004 -0.017 25.4 -25.2 -28.2 0.5
H 0.518 -3.134 0.528 -0.019 0.008 -0.031 20.9 7.5 -5.4 0.1
H -0.205 -2.673 -2.395 -0.028 0.031 0.046 7.0 -5.2 -14.7 0.5
H -1.117 -1.262 -2.234 0.014 -0.034 0.003 -45.2 75.3 -45.4 1.7
H -1.345 -2.600 -1.148 0.009 -0.016 -0.027 -5.2 10.1 -0.8 0.1
H 0.377 0.487 0.027 0.067 0.041 -0.036 -30.5 -49.6 20.3 2.4
H -2.030 0.282 2.489 -0.021 -0.080 -0.004 24.6 13.5 -17.9 0.8
H 1.167 2.131 2.265 0.053 -0.031 0.059 -50.9 22.5 -34.5 2.7
H 0.732 4.607 0.900 -0.004 0.048 -0.004 -5.0 -13.1 5.3 0.3
H -1.723 4.376 -0.055 0.061 0.010 0.071 -84.1 90.8 -73.2 4.7

Sum of the work: 47.7 kcal/mol. Energy above the relaxed shape: 46.8 kcal/mol